Computed enthalpies of isomers (isolated molecules, 298.15 K, ±0.8 kJ/mol)

**C8H11N**

isomer: relative enthalpy (kJ/mol)
C=CC/C=C/C=N\C=C: 16.4
C=CC/C=C\C=N/C=C: 25.8
C=CC/C=C/C=N/C=C: 0.0
C=CC/C=C\C=N\C=C: 7.8

**C9H14O2**

CC(=O)/C=C\C(=O)CC(C)C: 14.9
CC(=O)/C=C/C(=O)CC(C)C: 0.0